# Computed reaction enthalpies from bond strengths (gas phase, 298.15 K, bond dissociation enthalpies in kcal/mol, machine-learned potential, ±0.6 kcal/mol)

Clc1ccc(C2=NOCC2)cc1 + ammonia, N -> NC1=NOCC1 + chlorobenzene, Clc1ccccc1
Broken: C-C in Clc1ccc(C2=NOCC2)cc1 121.5, N-H in ammonia, N 107.2
Formed: C-N in NC1=NOCC1 107.8, C-H in chlorobenzene, Clc1ccccc1 113.4
ΔH = 228.7 - 221.2 = 7.5 kcal/mol